Geometry (calculated, gas phase, Å, at the energy minimum)

19
C7H7NO4
H 1.42 1.80 -0.33
H 2.82 -2.80 1.47
C -0.09 0.58 -1.20
C 2.22 -1.94 1.76
H -1.84 0.24 -2.61
C 1.28 0.74 -0.56
C -3.69 0.97 -0.17
O -0.17 0.26 -2.38
N -4.63 1.17 0.47
H -1.17 1.11 0.65
C -1.27 0.84 -0.39
O 0.89 0.32 1.77
H 1.24 -2.26 2.10
O -2.73 0.38 -2.21
O 2.10 -1.15 0.57
H 2.71 -1.37 2.55
H 2.02 0.42 -1.28
C -2.50 0.72 -0.95
C 1.39 -0.02 0.73
SMILES: COC(=O)CC(=O)/C=C(\O)C#N

40
C15H19N3O2S
H -1.24 1.47 -4.69
H -3.59 1.20 -3.92
C -0.42 1.55 -2.70
H 0.66 -2.09 3.34
H 0.66 0.16 3.22
N 1.08 -1.71 2.49
C -2.42 1.38 0.45
H 2.80 0.15 1.07
H -5.61 1.02 0.16
C 1.22 -0.79 -0.74
H 0.49 -0.82 -1.55
C 1.81 0.43 1.43
H 0.60 1.67 -3.04
H 2.62 -4.89 2.07
H 2.16 -0.46 -1.18
N -4.36 1.13 -1.45
C -0.66 1.52 -1.35
C -2.01 1.38 -0.90
O 2.47 -2.29 0.71
C -4.58 1.13 -0.16
N -3.67 1.26 0.83
H 1.86 1.49 1.71
C -3.06 1.26 -1.85
S 1.44 -4.29 2.24
C 2.11 -2.59 2.02
O 1.60 2.12 -1.02
H -0.16 -0.13 0.76
H 0.47 -2.57 0.23
H 2.32 2.16 -0.38
H -1.69 1.49 1.25
C -2.77 1.29 -3.23
C 0.46 1.59 -0.35
C -1.47 1.44 -3.64
C 1.39 -2.21 -0.23
H 0.17 2.29 0.45
C 1.50 -0.33 2.72
H 1.64 -2.87 -1.06
H 2.36 -0.27 3.39
H 3.05 -2.52 2.58
C 0.77 0.23 0.31
SMILES: O[C@@H](c1cccc2ncncc12)[C@@H]1CCN[C@@H](S)OCC1